## Computed geometry (gas phase, Å, at the energy minimum)

### C=Cc1nccc(C(=C)C)n1, C9H10N2

21
C9H10N2
C 4.053 -0.473 0.481
C 2.907 0.204 0.578
C 1.610 -0.323 0.131
N 1.579 -1.557 -0.403
C 0.385 -1.986 -0.788
C -0.771 -1.226 -0.656
C -0.640 0.040 -0.093
C -1.804 0.936 0.096
C -1.635 2.152 0.628
C -3.152 0.433 -0.329
N 0.564 0.485 0.300
H 4.071 -1.465 0.055
H 4.980 -0.040 0.826
H 2.872 1.198 1.001
H 0.345 -2.978 -1.220
H -1.724 -1.613 -0.981
H -0.654 2.490 0.923
H -2.479 2.812 0.769
H -3.171 0.201 -1.395
H -3.424 -0.476 0.208
H -3.913 1.185 -0.132

Rotational constants (GHz): 2.513, 0.720, 0.561

### C=Cc1nccc(N)n1, C6H7N3

16
C6H7N3
C 1.616 -0.515 2.448
C 1.438 0.539 1.650
C 0.572 0.528 0.461
N 0.515 1.671 -0.225
C -0.278 1.656 -1.306
C -0.992 0.550 -1.704
C -0.858 -0.597 -0.905
N -1.486 -1.768 -1.223
N -0.081 -0.606 0.173
H 1.116 -1.450 2.245
H 2.264 -0.452 3.310
H 1.932 1.482 1.837
H -0.334 2.578 -1.870
H -1.619 0.562 -2.583
H -1.510 -2.455 -0.491
H -2.294 -1.722 -1.816

Rotational constants (GHz): 2.967, 1.438, 0.969